## Computed reaction enthalpies from bond strengths (isolated molecules, 298.15 K, bond dissociation enthalpies in kcal/mol, ±0.5 kcal/mol)

CC(C)COO + hydrogen peroxide (OO) → methanol (CO) + CC(O)COO: ΔH -49.8 kcal/mol
  broken: C-C in CC(C)COO 89.2, O-O in hydrogen peroxide (OO) 50.1
  formed: C-O in methanol (CO) 91.8, C-O in CC(O)COO 97.3

CSCCCCO + chloromethane (CCl) → CSCCCC(C)O + hydrogen chloride (Cl): ΔH -11.3 kcal/mol
  broken: C-H in CSCCCCO 93.2, C-Cl in chloromethane (CCl) 83.6
  formed: C-C in CSCCCC(C)O 85.1, H-Cl in hydrogen chloride (Cl) 103.0

COC1NC(=O)C1CC(C)=O + ammonia (N) → CON + CC(=O)CC1CNC1=O: ΔH 43.7 kcal/mol
  broken: O-C in COC1NC(=O)C1CC(C)=O 90.1, N-H in ammonia (N) 107.2
  formed: O-N in CON 55.3, C-H in CC(=O)CC1CNC1=O 98.3

CC(=O)NCC(=O)C(=O)Cc1ccc(C#N)cc1 + hydrogen fluoride (F) → N#Cc1ccc(CC(=O)F)cc1 + CC(=O)NCC=O: ΔH 1.5 kcal/mol
  broken: C-C in CC(=O)NCC(=O)C(=O)Cc1ccc(C#N)cc1 76.9, F-H in hydrogen fluoride (F) 136.3
  formed: C-F in N#Cc1ccc(CC(=O)F)cc1 120.3, C-H in CC(=O)NCC=O 91.4